**Bond lengths and angles, calculated (isolated molecules, atoms numbered as in the SMILES, hydrogens last)**

**COC[C@@H]1CC[C@H](CC(C)=O)CC1**

| bond | length (Å) |
| --- | --- |
| C1-O2 | 1.409 |
| O2-C3 | 1.414 |
| C3-C4 | 1.527 |
| C4-C5 | 1.529 |
| C5-C6 | 1.526 |
| C6-C7 | 1.527 |
| C7-C8 | 1.519 |
| C8-C9 | 1.515 |
| C9-C10 | 1.508 |
| C9=O11 | 1.212 |
| C7-C12 | 1.527 |
| C12-C13 | 1.527 |
| C13-C4 | 1.531 |

| angle | value (degrees) |
| --- | --- |
| C1-O2-C3 | 113.1 |
| O2-C3-C4 | 114.4 |
| C3-C4-C5 | 112.2 |
| C3-C4-C13 | 110.4 |
| C5-C4-C13 | 110.5 |
| C4-C5-C6 | 112.4 |
| C5-C6-C7 | 111.6 |
| C6-C7-C8 | 111.0 |
| C6-C7-C12 | 110.0 |
| C8-C7-C12 | 111.4 |
| C7-C8-C9 | 114.7 |
| C8-C9-C10 | 116.1 |
| C8-C9-O11 | 122.2 |
| C10-C9-O11 | 121.7 |

**CN(C)c1ccccc1-c1ccccc1**

| bond | length (Å) |
| --- | --- |
| C1-N2 | 1.457 |
| N2-C3 | 1.448 |
| N2-C4 | 1.415 |
| C4:C5 | 1.398 |
| C5:C6 | 1.391 |
| C6:C7 | 1.386 |
| C7:C8 | 1.390 |
| C8:C9 | 1.394 |
| C9-C10 | 1.484 |
| C10:C11 | 1.396 |
| C11:C12 | 1.391 |
| C12:C13 | 1.390 |
| C13:C14 | 1.392 |
| C14:C15 | 1.389 |
| C9:C4 | 1.413 |
| C15:C10 | 1.398 |

| angle | value (degrees) |
| --- | --- |
| C1-N2-C3 | 110.6 |
| C1-N2-C4 | 114.5 |
| C3-N2-C4 | 116.0 |
| N2-C4-C5 | 121.5 |
| N2-C4-C9 | 119.8 |
| C5-C4-C9 | 118.7 |
| C4-C5-C6 | 121.3 |
| C5-C6-C7 | 120.1 |
| C6-C7-C8 | 119.0 |
| C7-C8-C9 | 121.9 |
| C8-C9-C10 | 118.2 |
| C8-C9-C4 | 118.9 |
| C10-C9-C4 | 122.9 |
| C9-C10-C11 | 120.2 |

**F[C@H]1C=C(c2cccs2)C1**

| bond | length (Å) |
| --- | --- |
| F1-C2 | 1.384 |
| C2-C3 | 1.501 |
| C3=C4 | 1.349 |
| C4-C5 | 1.440 |
| C5:C6 | 1.374 |
| C6:C7 | 1.418 |
| C7:C8 | 1.367 |
| C8:S9 | 1.711 |
| C4-C10 | 1.519 |
| C10-C2 | 1.551 |
| S9:C5 | 1.723 |

| angle | value (degrees) |
| --- | --- |
| F1-C2-C3 | 115.9 |
| F1-C2-C10 | 114.4 |
| C3-C2-C10 | 87.4 |
| C2-C3-C4 | 93.1 |
| C3-C4-C5 | 136.0 |
| C3-C4-C10 | 94.5 |
| C5-C4-C10 | 129.5 |
| C4-C5-C6 | 126.7 |
| C4-C5-S9 | 122.5 |
| C6-C5-S9 | 110.9 |
| C5-C6-C7 | 112.9 |
| C6-C7-C8 | 112.2 |
| C7-C8-S9 | 111.9 |
| C8-S9-C5 | 92.0 |